Geometry and vibrations of CO[C@H]1C[C@@H]2OCC[C@H]([N+](=O)[O-])[C@H]2CO1, C9H15NO5, calculated (gas phase, Å, at the energy minimum):

Vibrational wavenumbers, cm⁻¹: 19, 60, 80, 101, 132, 149, 177, 221, 273, 299, 314, 331, 345, 375, 382, 436, 476, 524, 576, 591, 599, 729, 740, 767, 836, 885, 903, 912, 921, 973, 976, 1015, 1028, 1051, 1099, 1108, 1125, 1139, 1154, 1169, 1180, 1187, 1188, 1210, 1223, 1246, 1277, 1293, 1304, 1326, 1343, 1351, 1373, 1382, 1388, 1391, 1398, 1408, 1420, 1423, 1436, 1480, 1488, 1492, 1498, 1505, 1510, 1522, 1610, 2979, 2990, 3018, 3019, 3042, 3058, 3062, 3071, 3092, 3096, 3112, 3118, 3124, 3128, 3152
Zero-point energy: 158.5 kcal/mol
Entropy at 298.15 K (vibrations below 60 cm^-1 counted as 60): 484.0 J/(mol K)
Rotational constants (GHz): 0.939, 0.440, 0.344

30
C9H15NO5
O 1.3812 -0.5056 1.7978
H -1.3344 -0.7691 -1.8743
C 0.7997 0.1286 0.6743
H -1.2802 0.7763 -1.0078
H 2.4815 -0.3423 -0.5466
O -1.7296 -3.2389 -0.0837
H -0.1060 0.0652 3.1051
O 0.7078 2.3532 -1.1891
H 0.9189 -1.2943 3.5932
H 2.0584 1.2913 -2.3102
C -0.1707 -0.8043 -0.0442
H -0.4857 2.5292 -2.8814
C -0.6296 -1.8171 2.1817
H 0.2525 1.0214 1.0080
H -1.8842 -0.3469 1.1943
C 0.2598 3.0879 -2.3158
C -1.2557 -1.1997 0.9414
C -0.6986 -0.1079 -1.2886
H -0.1781 4.0064 -1.9383
H -0.1370 -2.7474 1.9012
H -1.3931 -2.0369 2.9292
H 0.3753 -1.7029 -0.3409
O 0.3711 0.2587 -2.1489
C 1.2974 1.1331 -1.5414
O -3.3706 -1.8479 0.1966
N -2.1985 -2.1790 0.3006
C 0.3946 -0.8458 2.7533
H 1.0983 3.3286 -2.9744
H 2.5574 1.2672 0.1886
C 1.8980 0.5389 -0.2795